Bonds broken and formed, calculated (gas phase, 298.15 K, bond dissociation enthalpies in kcal/mol, machine-learned potential, ±0.6 kcal/mol)

CC(=O)OCOC(=O)CF + ClCl (chlorine) -> Cl (hydrogen chloride) + CC(=O)OCOC(=O)C(F)Cl; broken H-C in CC(=O)OCOC(=O)CF 94.4, Cl-Cl in ClCl (chlorine) 57.8; formed H-Cl in Cl (hydrogen chloride) 103.0, C-Cl in CC(=O)OCOC(=O)C(F)Cl 75.6; ΔH 152.2 - 178.6 = -26.4 kcal/mol

CC(=O)OCOC(=O)CON=O + O (water) -> CC(=O)O (acetic acid) + O=NOCC(=O)OCO; broken C-O in CC(=O)OCOC(=O)CON=O 96.6, O-H in O (water) 118.6; formed C-O in CC(=O)O (acetic acid) 109.3, O-H in O=NOCC(=O)OCO 107.6; ΔH 215.2 - 216.9 = -1.7 kcal/mol

CC(=O)OCOC(=O)CO[N+](=O)[O-] + CCl (chloromethane) -> CC(=O)OCOC(C)=O + O=[N+]([O-])OCCl; broken C-C in CC(=O)OCOC(=O)CO[N+](=O)[O-] 90.6, C-Cl in CCl (chloromethane) 83.6; formed C-C in CC(=O)OCOC(C)=O 94.7, C-Cl in O=[N+]([O-])OCCl 82.1; ΔH 174.2 - 176.8 = -2.6 kcal/mol

CC(=O)OCOC(=O)CS(C)=O + BrBr (bromine) -> CC(=O)OBr + CS(=O)CC(=O)OCBr; broken O-C in CC(=O)OCOC(=O)CS(C)=O 91.9, Br-Br in BrBr (bromine) 46.0; formed O-Br in CC(=O)OBr 42.5, C-Br in CS(=O)CC(=O)OCBr 68.3; ΔH 137.9 - 110.8 = 27.1 kcal/mol

CC(C)(C)CC(=O)OCC(F)(F)F + OO (hydrogen peroxide) -> OCC(F)(F)F + CC(C)(C)CC(=O)OO; broken C-O in CC(C)(C)CC(=O)OCC(F)(F)F 87.4, O-O in OO (hydrogen peroxide) 50.1; formed C-O in OCC(F)(F)F 95.1, O-O in CC(C)(C)CC(=O)OO 46.0; ΔH 137.5 - 141.1 = -3.6 kcal/mol

CC(C)(C)CC(=O)OCC(N)=O + [H][H] (hydrogen) -> CC(C)(C)C (neopentane) + NC(=O)COC=O; broken C-C in CC(C)(C)CC(=O)OCC(N)=O 94.4, H-H in [H][H] (hydrogen) 104.1; formed C-H in CC(C)(C)C (neopentane) 102.5, C-H in NC(=O)COC=O 99.5; ΔH 198.5 - 202.0 = -3.5 kcal/mol

CC(C)(C)CC(=O)OCC=O + S (hydrogen sulfide) -> CC(C)(C)CC(=O)S + O=CCO; broken C-O in CC(C)(C)CC(=O)OCC=O 100.1, S-H in S (hydrogen sulfide) 90.9; formed C-S in CC(C)(C)CC(=O)S 73.7, O-H in O=CCO 108.6; ΔH 191.0 - 182.3 = 8.7 kcal/mol